## Computed conformers (gas phase, atoms numbered as in the SMILES, hydrogens last, from a machine-learned potential, ±0.4 kJ/mol)

### CSC/C=C\C(=O)CF

conformer,shape,relative energy (kJ/mol)
1,C1-S2-C3-C4 69°; S2-C3-C4-C5 -107°; C4-C5-C6-O7 9°; C5-C6-C8-F9 0°,0.00
2,C1-S2-C3-C4 -69°; S2-C3-C4-C5 107°; C4-C5-C6-O7 -11°; C5-C6-C8-F9 180°,5.74

### CSC/C=C\C(=O)CN

conformer,shape,relative energy (kJ/mol)
1,C1-S2-C3-C4 69°; S2-C3-C4-C5 -107°; C4-C5-C6-O7 8°; C5-C6-C8-N9 179°; C6-C8-N9-H19 -62°,0.00
2,C1-S2-C3-C4 68°; S2-C3-C4-C5 -107°; C4-C5-C6-O7 12°; C5-C6-C8-N9 179°; C6-C8-N9-H19 -61°,0.05
3,C1-S2-C3-C4 68°; S2-C3-C4-C5 -108°; C4-C5-C6-O7 11°; C5-C6-C8-N9 41°; C6-C8-N9-H19 73°,8.45
4,C1-S2-C3-C4 -76°; S2-C3-C4-C5 -130°; C4-C5-C6-O7 -14°; C5-C6-C8-N9 -178°; C6-C8-N9-H19 -49°,9.90

### CSC/C=C\C(=O)CSC

conformer,shape,relative energy (kJ/mol)
1,C1-S2-C3-C4 69°; S2-C3-C4-C5 -104°; C4-C5-C6-O7 2°; C5-C6-C8-S9 -78°; C6-C8-S9-C10 -68°,0.00
2,C1-S2-C3-C4 -70°; S2-C3-C4-C5 106°; C4-C5-C6-O7 2°; C5-C6-C8-S9 -74°; C6-C8-S9-C10 -65°,2.43
3,C1-S2-C3-C4 -69°; S2-C3-C4-C5 107°; C4-C5-C6-O7 -4°; C5-C6-C8-S9 -73°; C6-C8-S9-C10 -65°,2.51
4,C1-S2-C3-C4 69°; S2-C3-C4-C5 -108°; C4-C5-C6-O7 6°; C5-C6-C8-S9 71°; C6-C8-S9-C10 62°,2.61
5,C1-S2-C3-C4 -77°; S2-C3-C4-C5 -137°; C4-C5-C6-O7 -18°; C5-C6-C8-S9 77°; C6-C8-S9-C10 67°,11.74

### N#CCC(=O)/C=C/CC(N)=O

conformer,shape,relative energy (kJ/mol)
1,C2-C3-C4-O5 -117°; C3-C4-C6-C7 3°; C6-C7-C8-C9 -132°; C7-C8-C9-N10 161°; C8-C9-N10-H18 173°,0.00
2,C2-C3-C4-O5 -136°; C3-C4-C6-C7 -179°; C6-C7-C8-C9 -112°; C7-C8-C9-N10 37°; C8-C9-N10-H18 175°,2.37
3,C2-C3-C4-O5 2°; C3-C4-C6-C7 -1°; C6-C7-C8-C9 -134°; C7-C8-C9-N10 146°; C8-C9-N10-H18 178°,3.26
4,C2-C3-C4-O5 -142°; C3-C4-C6-C7 -176°; C6-C7-C8-C9 -119°; C7-C8-C9-N10 97°; C8-C9-N10-H18 -172°,3.95

### N#CCC(=O)/C=C/CCc1ccccc1

conformer,shape,relative energy (kJ/mol)
1,C2-C3-C4-O5 117°; C3-C4-C6-C7 -5°; C6-C7-C8-C9 -121°; C7-C8-C9-C10 -62°; C8-C9-C10-C11 -80°,0.00
2,C2-C3-C4-O5 -119°; C3-C4-C6-C7 3°; C6-C7-C8-C9 115°; C7-C8-C9-C10 -65°; C8-C9-C10-C11 -83°,0.71
3,C2-C3-C4-O5 -119°; C3-C4-C6-C7 4°; C6-C7-C8-C9 -113°; C7-C8-C9-C10 -56°; C8-C9-C10-C11 -74°,5.02
4,C2-C3-C4-O5 136°; C3-C4-C6-C7 -175°; C6-C7-C8-C9 -108°; C7-C8-C9-C10 63°; C8-C9-C10-C11 80°,5.11
5,C2-C3-C4-O5 -139°; C3-C4-C6-C7 -176°; C6-C7-C8-C9 -104°; C7-C8-C9-C10 63°; C8-C9-C10-C11 78°,5.49

### N#CCC(=O)/C=C\CCc1ccccc1

conformer,shape,relative energy (kJ/mol)
1,C2-C3-C4-O5 -173°; C3-C4-C6-C7 135°; C6-C7-C8-C9 -96°; C7-C8-C9-C10 68°; C8-C9-C10-C11 -98°,0.00
2,C2-C3-C4-O5 -156°; C3-C4-C6-C7 135°; C6-C7-C8-C9 -98°; C7-C8-C9-C10 67°; C8-C9-C10-C11 -101°,0.18
3,C2-C3-C4-O5 -139°; C3-C4-C6-C7 165°; C6-C7-C8-C9 86°; C7-C8-C9-C10 -177°; C8-C9-C10-C11 79°,5.99
4,C2-C3-C4-O5 144°; C3-C4-C6-C7 170°; C6-C7-C8-C9 87°; C7-C8-C9-C10 -177°; C8-C9-C10-C11 -99°,6.07